**Geometry (calculated, gas phase, Å, at the energy minimum)**

21
C7H10FNOSi
C 0.5897 0.1469 -1.0520
F -1.5988 -2.4106 2.2668
H 2.5699 2.8043 -1.6901
H -2.3755 -1.4287 3.8596
H -1.3623 -0.5717 -0.6000
H -0.6253 -1.3106 3.6572
C 0.9388 -0.5761 -2.1900
C 1.8544 -0.0327 -3.0782
C 2.0933 1.8405 -1.8165
H 0.9509 1.9787 0.0051
Si -1.8048 0.2579 2.0933
H -0.0651 -1.4058 0.2542
H 0.5057 -1.5484 -2.3862
H -1.7740 1.4328 2.9777
N 2.4348 1.1602 -2.9112
O -0.5802 0.4368 1.0254
C -1.5779 -1.2977 3.1258
H -3.0908 0.1427 1.3768
C -0.4072 -0.4250 -0.0845
H 2.1386 -0.5782 -3.9686
C 1.1857 1.3848 -0.8645
SMILES: FC[SiH2]OCc1ccncc1

26
C10H13NO2
H -1.2700 0.4443 -1.4496
C 0.7780 0.9775 1.1803
C -2.5110 -0.4533 1.1175
H -0.6140 -1.0510 1.9461
H 0.0068 2.3477 -2.3351
H 0.2596 -3.2764 -1.8352
H 1.9523 3.7404 -2.0701
C 0.1835 -2.6218 0.1808
H -2.6504 0.3905 1.7907
H 1.0410 -4.3685 -0.6704
C -0.2354 0.3890 0.4317
N 1.9172 3.6805 -1.0662
C -0.4982 0.8963 -0.8403
C 0.1910 -3.7183 -0.8426
C 1.5010 2.0554 0.6870
O -0.9512 -1.9022 0.0993
C 0.2249 1.9653 -1.3462
H 2.8299 3.8103 -0.6626
H 1.0160 0.5783 2.1574
H -2.9355 -0.1934 0.1493
H -0.7376 -4.2816 -0.7943
H -3.0433 -1.3165 1.5127
C 1.2332 2.5617 -0.5846
C -1.0344 -0.7577 0.9856
O 1.0645 -2.3999 0.9713
H 2.2822 2.5035 1.2874
SMILES: CC(=O)O[C@H](C)c1ccc(N)cc1